## Conformers of CC[C@]12C[C@H](O)CS[C@@H]1CC[C@H](O[C@H]1CCNCN1)[C@H](F)C2 (computed, gas phase, atoms numbered as in the SMILES, hydrogens last, ±0.1 kcal/mol)

conformer,shape,relative energy (kcal/mol)
1,C1-C2-C3-C4 -61°; C4-C5-O6-H31 53°; C11-C12-O13-C14 173°; C12-O13-C14-C15 -173°; C2 on C3 axial; C22 on C3 equatorial; O6 on C5 axial; C10 on C9 equatorial; O13 on C14 equatorial,0.00
2,C1-C2-C3-C4 -57°; C4-C5-O6-H31 -179°; C11-C12-O13-C14 83°; C12-O13-C14-C15 90°,5.04
3,C1-C2-C3-C4 173°; C4-C5-O6-H31 178°; C11-C12-O13-C14 159°; C12-O13-C14-C15 -31°; C2 on C3 axial; C22 on C3 equatorial; O6 on C5 axial; C10 on C9 equatorial; O13 on C14 equatorial,5.48
4,C1-C2-C3-C4 73°; C4-C5-O6-H31 -83°; C11-C12-O13-C14 147°; C12-O13-C14-C15 115°; C2 on C3 axial; C22 on C3 equatorial; O6 on C5 axial; C10 on C9 equatorial; O13 on C14 equatorial,5.85
5,C1-C2-C3-C4 71°; C4-C5-O6-H31 -58°; C11-C12-O13-C14 71°; C12-O13-C14-C15 149°,7.29